## Isomers, computed (gas phase, 298.15 K, from a machine-learned potential, ±0.6 kcal/mol)

### C4H6O6S

isomer,ΔH relative to the lowest isomer listed (kcal/mol)
CS(=O)(=O)OC(=O)CC(=O)O,0.0
CS(=O)(=O)C(C(=O)O)C(=O)O,0.4
O=CCC(=O)COS(=O)(=O)O,25.3

### C9H11BClNO3

isomer,ΔH relative to the lowest isomer listed (kcal/mol)
O=C(Cc1ccc(Cl)cc1)NCB(O)O,0.0
O=CN(CB(O)O)Cc1ccc(Cl)cc1,10.5